Calculated geometry (isolated molecules, Å, at the energy minimum):

FC(F)c1cnnc(/N=C\c2ccccc2)c1, C12H9F2N3

26
C12H9F2N3
F -4.2561 1.4591 -1.2300
C -3.8794 0.2170 -1.6266
F -4.3693 -0.6680 -0.7265
C -2.3826 0.1331 -1.6833
C -1.6405 1.1678 -2.2644
N -0.3212 1.1323 -2.3866
N 0.3610 0.0891 -1.9123
C -0.2965 -0.9099 -1.3246
N 0.4576 -2.0027 -0.8961
C 1.3387 -1.8939 0.0201
C 1.6751 -0.7568 0.8980
C 2.9574 -0.7446 1.4515
C 3.3562 0.2820 2.2977
C 2.4613 1.2935 2.6251
C 1.1703 1.2727 2.1043
C 0.7785 0.2595 1.2421
C -1.6936 -0.9552 -1.2137
H -4.3563 0.0168 -2.5858
H -2.1192 2.0576 -2.6482
H 1.9366 -2.7862 0.1955
H 3.6471 -1.5420 1.2064
H 4.3566 0.2874 2.7057
H 2.7635 2.0908 3.2889
H 0.4674 2.0495 2.3693
H -0.2296 0.2561 0.8555
H -2.1832 -1.8049 -0.7623

Rotational constants (GHz): 0.927, 0.251, 0.236

CS(=O)(=O)c1cc2cccc(S(C)(=O)=O)c2[nH]1, C10H11NO4S2

28
C10H11NO4S2
C 2.6779 2.1801 -2.3323
S 2.7830 1.8660 -0.5992
O 4.1081 1.4171 -0.3089
O 2.2014 2.9830 0.0843
C 1.7003 0.5178 -0.3561
C 1.9669 -0.8240 -0.4027
C 0.7212 -1.4828 -0.1635
C 0.3323 -2.8275 -0.0864
C -0.9933 -3.1347 0.1594
C -1.9481 -2.1224 0.3518
C -1.5857 -0.7883 0.2961
S -2.7599 0.4710 0.6301
C -2.6566 0.6722 2.3813
O -4.0679 -0.0182 0.3214
O -2.2689 1.6816 0.0264
C -0.2494 -0.4682 0.0218
N 0.3676 0.7402 -0.1031
H 3.3085 3.0474 -2.5167
H 3.0487 1.3129 -2.8703
H 1.6458 2.3989 -2.5918
H 2.9336 -1.2648 -0.5716
H 1.0611 -3.6142 -0.2225
H -1.3063 -4.1670 0.2094
H -2.9835 -2.3716 0.5381
H -2.9297 -0.2658 2.8557
H -1.6467 0.9720 2.6483
H -3.3691 1.4535 2.6374
H -0.0912 1.6359 -0.0364

Rotational constants (GHz): 0.703, 0.257, 0.205

C=C=CO, C3H4O

8
C3H4O
C -1.3211 0.7951 -0.2114
C -0.1122 0.3000 -0.1219
C 1.0978 -0.1906 -0.0318
O 1.4284 -1.4206 0.4765
H -1.7498 1.3804 0.5922
H -1.9298 0.6387 -1.0928
H 1.9663 0.3566 -0.3641
H 0.6203 -1.8596 0.7531

Rotational constants (GHz): 43.255, 4.386, 4.093